# Conformers (computed, gas phase, atoms numbered as in the SMILES, hydrogens last, ±0.004 eV)

## CC(C)(C)c1cc(S)[nH]n1

conformer	shape	energy above the lowest (eV)
1	C1-C2-C5-C6 110°; C6-C7-S8-H21 -93°	0.000
2	C1-C2-C5-C6 130°; C6-C7-S8-H21 -91°	0.000

## CC(C)(C)c1cc(S)n[nH]1

conformer	shape	energy above the lowest (eV)
1	C1-C2-C5-C6 0°; C6-C7-S8-H21 180°	0.000
2	C1-C2-C5-C6 120°; C6-C7-S8-H21 -1°	0.034

## CC(C)c1cc(-c2ccco2)n[nH]1

conformer	shape	energy above the lowest (eV)
1	C1-C2-C4-C5 48°; C5-C6-C7-C8 -179°	0.000
2	C1-C2-C4-C5 117°; C5-C6-C7-C8 -179°	0.007
3	C1-C2-C4-C5 62°; C5-C6-C7-C8 -1°	0.067
4	C1-C2-C4-C5 -118°; C5-C6-C7-C8 0°	0.072

## CC(C)c1cc(CCO)[nH]n1

conformer	shape	energy above the lowest (eV)
1	C1-C2-C4-C5 -62°; C5-C6-C7-C8 130°; C6-C7-C8-O9 67°; C7-C8-O9-H24 -177°; hydrogen bond N10-H···O9 2.25 Å	0.000
2	C1-C2-C4-C5 60°; C5-C6-C7-C8 91°; C6-C7-C8-O9 60°; C7-C8-O9-H24 -70°	0.034
3	C1-C2-C4-C5 120°; C5-C6-C7-C8 86°; C6-C7-C8-O9 -61°; C7-C8-O9-H24 56°	0.057
4	C1-C2-C4-C5 62°; C5-C6-C7-C8 83°; C6-C7-C8-O9 178°; C7-C8-O9-H24 178°	0.102
5	C1-C2-C4-C5 -62°; C5-C6-C7-C8 88°; C6-C7-C8-O9 177°; C7-C8-O9-H24 68°	0.112